Bonds broken and formed, computed (isolated molecules, 298.15 K, bond dissociation enthalpies in kcal/mol, ±0.6 kcal/mol)

COCN1C=CC=CC1 + hydrogen fluoride (F) -> FCN1C=CC=CC1 + methanol (CO)
Broken: C-O in COCN1C=CC=CC1 79.9, F-H in hydrogen fluoride (F) 136.3
Formed: C-F in FCN1C=CC=CC1 105.6, O-H in methanol (CO) 104.7
ΔH = 216.2 - 210.3 = 5.9 kcal/mol

CC(=NO)c1ccc([N+](=O)[O-])cc1 + methane (C) -> CC(C)=NO + nitrobenzene (O=[N+]([O-])c1ccccc1)
Broken: C-C in CC(=NO)c1ccc([N+](=O)[O-])cc1 110.4, C-H in methane (C) 104.7
Formed: C-C in CC(C)=NO 97.1, C-H in nitrobenzene (O=[N+]([O-])c1ccccc1) 113.4
ΔH = 215.1 - 210.5 = 4.6 kcal/mol

COP(=O)(CC1CCC1)OC + chloromethane (CCl) -> methylcyclobutane (CC1CCC1) + COP(=O)(CCl)OC
Broken: C-C in COP(=O)(CC1CCC1)OC 91.2, C-Cl in chloromethane (CCl) 83.6
Formed: C-C in methylcyclobutane (CC1CCC1) 90.5, C-Cl in COP(=O)(CCl)OC 80.6
ΔH = 174.8 - 171.1 = 3.7 kcal/mol